Geometry of CN(C)C(=O)CC(C)(C)C, C8H17NO (computed, isolated molecules, Å, at the energy minimum):

Rotational constants (GHz): 2.408, 0.763, 0.672

27
C8H17NO
H 0.468 3.310 0.578
H 1.550 1.985 1.007
H 1.378 -0.208 -0.220
C -1.298 1.858 -0.960
O -1.311 -0.116 1.341
H -1.347 -3.737 1.442
H 0.374 -3.811 -0.112
H 2.115 1.743 -1.445
H -0.372 -2.901 2.663
H 0.992 3.050 -1.826
H 0.113 -0.472 -1.397
C -0.514 -0.707 0.627
C -1.027 -2.760 1.799
C 1.075 1.972 -1.684
C 0.137 1.511 -0.568
H -1.385 2.932 -1.133
H -1.578 1.350 -1.885
H 0.829 1.488 -2.631
H -1.997 1.571 -0.179
H 1.615 -2.856 0.707
C 0.524 2.230 0.723
H -1.888 -2.177 2.105
H -0.139 1.952 1.539
H 0.987 -2.348 -0.869
N -0.343 -2.060 0.730
C 0.324 -0.005 -0.430
C 0.719 -2.796 0.081